**Calculated enthalpies of isomers (gas phase, 298.15 K, ±0.009 eV)**

C6H11BrO

{"isomer": "CC[C@H]1CO[C@@H](Br)C1", "delta_h_relative_to_the_lowest_isomer_listed_ev": 0.021}
{"isomer": "CC[C@H]1CO[C@H](Br)C1", "delta_h_relative_to_the_lowest_isomer_listed_ev": 0.000}

C8H14F2N2O2S

{"isomer": "CS(=O)(=O)[C@]12CNC[C@@H]1C[C@@H](C(F)F)N2", "delta_h_relative_to_the_lowest_isomer_listed_ev": 0.700}
{"isomer": "CS(=O)(=O)[C@]12CNC[C@@H]1C[C@H](C(F)F)N2", "delta_h_relative_to_the_lowest_isomer_listed_ev": 0.694}
{"isomer": "CS(=O)(=O)[C@]12CNC[C@H]1C[C@@H](C(F)F)N2", "delta_h_relative_to_the_lowest_isomer_listed_ev": 0.010}
{"isomer": "CS(=O)(=O)[C@]12CNC[C@H]1C[C@H](C(F)F)N2", "delta_h_relative_to_the_lowest_isomer_listed_ev": 0.000}